## Heats of reaction, computed (gas phase, 298.15 K, machine-learned potential, ±0.8 kcal/mol)

reaction: type; ΔH (kcal/mol)
c1ccc2[nH]c(C3CC3)nc2c1 + hydrogen ([H][H]) → CCCc1nc2ccccc2[nH]1: opening of the three-membered ring with hydrogen; -36.3
c1ccc2[nH]c(C3CC3)nc2c1 + nitric acid (O[N+](=O)[O-]) → O=[N+]([O-])c1cccc2nc(C3CC3)[nH]c12 + water (O): nitration of the aromatic ring with nitric acid; -35.6
c1ccc2[nH]c(C3CC3)nc2c1 + chlorine (ClCl) → ClC1CC1c1nc2ccccc2[nH]1 + hydrogen chloride (Cl): chlorination of a saturated carbon; -29.6
c1ccc2[nH]c(C3CC3)nc2c1 + nitric acid (O[N+](=O)[O-]) → O=[N+]([O-])c1ccc2[nH]c(C3CC3)nc2c1 + water (O): nitration of the aromatic ring with nitric acid; -33.3